Computed conformers (gas phase, atoms numbered as in the SMILES, hydrogens last, ±0.004 eV):

CC(=O)OCOC(=O)c1cccc(CN)c1

conformer: shape | energy above the lowest (eV)
- 1: C1-C2-O4-C5 178°; C2-O4-C5-O6 -80°; O4-C5-O6-C7 -83°; C5-O6-C7-O8 -4°; O6-C7-C9-C10 177° | 0.000
- 2: C1-C2-O4-C5 178°; C2-O4-C5-O6 -80°; O4-C5-O6-C7 -83°; C5-O6-C7-O8 -3°; O6-C7-C9-C10 -1° | 0.000
- 3: C1-C2-O4-C5 179°; C2-O4-C5-O6 -81°; O4-C5-O6-C7 -83°; C5-O6-C7-O8 -3°; O6-C7-C9-C10 -3° | 0.013
- 4: C1-C2-O4-C5 179°; C2-O4-C5-O6 -79°; O4-C5-O6-C7 -84°; C5-O6-C7-O8 -3°; O6-C7-C9-C10 -3° | 0.014

CC(=O)OCOC(=O)c1cccc(O)c1

- 1: C1-C2-O4-C5 178°; C2-O4-C5-O6 -80°; O4-C5-O6-C7 -84°; C5-O6-C7-O8 -3°; O6-C7-C9-C10 -5° | 0.000
- 2: C1-C2-O4-C5 179°; C2-O4-C5-O6 -78°; O4-C5-O6-C7 -84°; C5-O6-C7-O8 -4°; O6-C7-C9-C10 175° | 0.002
- 3: C1-C2-O4-C5 178°; C2-O4-C5-O6 -80°; O4-C5-O6-C7 -83°; C5-O6-C7-O8 -4°; O6-C7-C9-C10 178° | 0.028
- 4: C1-C2-O4-C5 180°; C2-O4-C5-O6 82°; O4-C5-O6-C7 178°; C5-O6-C7-O8 -2°; O6-C7-C9-C10 -3° | 0.045
- 5: C1-C2-O4-C5 177°; C2-O4-C5-O6 -179°; O4-C5-O6-C7 81°; C5-O6-C7-O8 2°; O6-C7-C9-C10 2° | 0.048

CC(=O)OCOC(=O)c1cccc(OC(C)=O)c1

- 1: C1-C2-O4-C5 -177°; C2-O4-C5-O6 178°; O4-C5-O6-C7 -81°; C5-O6-C7-O8 -2°; O6-C7-C9-C10 -3° | 0.000
- 2: C1-C2-O4-C5 -176°; C2-O4-C5-O6 -178°; O4-C5-O6-C7 -80°; C5-O6-C7-O8 -3°; O6-C7-C9-C10 -1° | 0.003
- 3: C1-C2-O4-C5 -177°; C2-O4-C5-O6 176°; O4-C5-O6-C7 -81°; C5-O6-C7-O8 -1°; O6-C7-C9-C10 178° | 0.003
- 4: C1-C2-O4-C5 -178°; C2-O4-C5-O6 81°; O4-C5-O6-C7 175°; C5-O6-C7-O8 -2°; O6-C7-C9-C10 -5° | 0.005
- 5: C1-C2-O4-C5 178°; C2-O4-C5-O6 -83°; O4-C5-O6-C7 179°; C5-O6-C7-O8 2°; O6-C7-C9-C10 -179° | 0.010

CC(=O)OCOC(=O)c1cccc(S)c1

- 1: C1-C2-O4-C5 178°; C2-O4-C5-O6 -79°; O4-C5-O6-C7 -83°; C5-O6-C7-O8 -4°; O6-C7-C9-C10 176° | 0.000
- 2: C1-C2-O4-C5 178°; C2-O4-C5-O6 -80°; O4-C5-O6-C7 -82°; C5-O6-C7-O8 -4°; O6-C7-C9-C10 -3° | 0.000
- 3: C1-C2-O4-C5 -177°; C2-O4-C5-O6 79°; O4-C5-O6-C7 84°; C5-O6-C7-O8 5°; O6-C7-C9-C10 3° | 0.011
- 4: C1-C2-O4-C5 178°; C2-O4-C5-O6 -79°; O4-C5-O6-C7 -84°; C5-O6-C7-O8 -4°; O6-C7-C9-C10 -4° | 0.011

CC(=O)Oc1cccc(C(=O)OCC(=O)O)c1

- 1: C1-C2-O4-C5 -178°; C2-O4-C5-C6 -120°; C8-C9-C10-O11 -1°; C9-C10-O12-C13 176°; C10-O12-C13-C14 -74° | 0.000
- 2: C1-C2-O4-C5 -180°; C2-O4-C5-C6 61°; C8-C9-C10-O11 -178°; C9-C10-O12-C13 -176°; C10-O12-C13-C14 74° | 0.003
- 3: C1-C2-O4-C5 179°; C2-O4-C5-C6 -60°; C8-C9-C10-O11 -179°; C9-C10-O12-C13 179°; C10-O12-C13-C14 -69° | 0.030
- 4: C1-C2-O4-C5 -179°; C2-O4-C5-C6 64°; C8-C9-C10-O11 -179°; C9-C10-O12-C13 -178°; C10-O12-C13-C14 72° | 0.031
- 5: C1-C2-O4-C5 177°; C2-O4-C5-C6 57°; C8-C9-C10-O11 -1°; C9-C10-O12-C13 -180°; C10-O12-C13-C14 177° | 0.052

CC(=O)Oc1cccc(C(=O)OCC(C)(C)C)c1

- 1: C1-C2-O4-C5 178°; C2-O4-C5-C6 122°; C8-C9-C10-O11 0°; C9-C10-O12-C13 -180°; C10-O12-C13-C14 179° | 0.000
- 2: C1-C2-O4-C5 179°; C2-O4-C5-C6 59°; C8-C9-C10-O11 -179°; C9-C10-O12-C13 180°; C10-O12-C13-C14 -178° | 0.000
- 3: C1-C2-O4-C5 180°; C2-O4-C5-C6 62°; C8-C9-C10-O11 0°; C9-C10-O12-C13 179°; C10-O12-C13-C14 -180° | 0.001
- 4: C1-C2-O4-C5 179°; C2-O4-C5-C6 59°; C8-C9-C10-O11 -1°; C9-C10-O12-C13 180°; C10-O12-C13-C14 179° | 0.002
- 5: C1-C2-O4-C5 179°; C2-O4-C5-C6 116°; C8-C9-C10-O11 178°; C9-C10-O12-C13 180°; C10-O12-C13-C14 178° | 0.011